Computed bond strengths of N#Cc1ncc(C=O)cn1 (gas phase, 298.15 K, ±2 kJ/mol)

bond	radicals formed	bond dissociation enthalpy (kJ/mol)
C-H	N#Cc1ncc([C]=O)cn1 + hydrogen atom, [H]	383
C-C	N#Cc1nc[c]cn1 + formyl radical, [CH]=O	409
C-H	N#Cc1n[c]c(C=O)cn1 + hydrogen atom, [H]	452
C-C	[C]#N + O=Cc1cn[c]nc1	519